## Computed conformers (isolated molecules, atoms numbered as in the SMILES, hydrogens last, ±0.1 kcal/mol)

### CC(=O)Nc1ccc(OC(C)=O)o1

conformer	shape	energy above the lowest (kcal/mol)
1	C1-C2-N4-C5 9°; C2-N4-C5-C6 -104°; C7-C8-O9-C10 108°; C8-O9-C10-C11 177°	0.00
2	C1-C2-N4-C5 -179°; C2-N4-C5-C6 -1°; C7-C8-O9-C10 0°; C8-O9-C10-C11 180°	0.18
3	C1-C2-N4-C5 -8°; C2-N4-C5-C6 101°; C7-C8-O9-C10 2°; C8-O9-C10-C11 -180°	0.36
4	C1-C2-N4-C5 -1°; C2-N4-C5-C6 1°; C7-C8-O9-C10 1°; C8-O9-C10-C11 180°	2.42
5	C1-C2-N4-C5 1°; C2-N4-C5-C6 178°; C7-C8-O9-C10 1°; C8-O9-C10-C11 180°	3.75

### CC(=O)Nc1ccc([SiH3])o1

conformer	shape	energy above the lowest (kcal/mol)
1	C1-C2-N4-C5 179°; C2-N4-C5-C6 0°	0.00
2	C1-C2-N4-C5 4°; C2-N4-C5-C6 -114°	1.88
3	C1-C2-N4-C5 0°; C2-N4-C5-C6 0°	2.35
4	C1-C2-N4-C5 0°; C2-N4-C5-C6 -179°	3.40
5	C1-C2-N4-C5 177°; C2-N4-C5-C6 -178°	5.71

### CC(=O)Oc1ccc(-c2ccc(C)cc2)o1

conformer	shape	energy above the lowest (kcal/mol)
1	C1-C2-O4-C5 180°; C2-O4-C5-C6 2°; C7-C8-C9-C10 178°	0.00
2	C1-C2-O4-C5 178°; C2-O4-C5-C6 104°; C7-C8-C9-C10 7°	0.49
3	C1-C2-O4-C5 178°; C2-O4-C5-C6 103°; C7-C8-C9-C10 -174°	0.49
4	C1-C2-O4-C5 -178°; C2-O4-C5-C6 -106°; C7-C8-C9-C10 -9°	0.52